## Computed effects of one substituent (isolated molecules, 298.15 K, ±0.6 kcal/mol)

### Bond dissociation enthalpy

| substituent | molecule | product | bond dissociation enthalpy (kcal/mol) |
| --- | --- | --- | --- |
| 4-pyridyl | O=P(O)(O)OP(=O)(O)OCc1ccncc1 | [O]P(=O)(O)OP(=O)(O)O + [CH2]c1ccncc1 | 85.5 |
| trimethylsilyl | C[Si](C)(C)COP(=O)(O)OP(=O)(O)O | [CH2][Si](C)(C)C + [O]P(=O)(O)OP(=O)(O)O | 92.4 |
| hydroxy | O=P(O)(O)OP(=O)(O)OCO | [O]P(=O)(O)OP(=O)(O)O + [CH2]O | 102.9 |
| 2-furyl | O=P(O)(O)OP(=O)(O)OCc1ccco1 | [O]P(=O)(O)OP(=O)(O)O + [CH2]c1ccco1 | 81.6 |
| 4-fluorophenyl | O=P(O)(O)OP(=O)(O)OCc1ccc(F)cc1 | [O]P(=O)(O)OP(=O)(O)O + [CH2]c1ccc(F)cc1 | 85.0 |
| methyl | CCOP(=O)(O)OP(=O)(O)O | [CH2]C + [O]P(=O)(O)OP(=O)(O)O | 98.8 |
| carboxy | O=C(O)COP(=O)(O)OP(=O)(O)O | [CH2]C(=O)O + [O]P(=O)(O)OP(=O)(O)O | 92.8 |
| fluoro | O=P(O)(O)OP(=O)(O)OCF | [O]P(=O)(O)OP(=O)(O)O + [CH2]F | 102.5 |
| aminomethyl | NCCOP(=O)(O)OP(=O)(O)O | [CH2]CN + [O]P(=O)(O)OP(=O)(O)O | 107.3 |
| chloromethyl | O=P(O)(O)OP(=O)(O)OCCCl | [O]P(=O)(O)OP(=O)(O)O + [CH2]CCl | 96.8 |
| methylsulfonyl | CS(=O)(=O)COP(=O)(O)OP(=O)(O)O | [CH2]S(C)(=O)=O + [O]P(=O)(O)OP(=O)(O)O | 101.0 |
| hydroxymethyl | O=P(O)(O)OP(=O)(O)OCCO | [O]P(=O)(O)OP(=O)(O)O + [CH2]CO | 100.5 |

### Deprotonation enthalpy

| substituent | molecule | product | deprotonation enthalpy (kcal/mol) |
| --- | --- | --- | --- |
| isopropyl | CC(C)CC(C=O)Oc1ccccc1 | CC(C)C[C-](C=O)Oc1ccccc1 | 354.1 |
| H | CC(C=O)Oc1ccccc1 | C[C-](C=O)Oc1ccccc1 | 357.0 |
| ethyl | CCCC(C=O)Oc1ccccc1 | CCC[C-](C=O)Oc1ccccc1 | 354.9 |
| tert-butyl | CC(C)(C)CC(C=O)Oc1ccccc1 | CC(C)(C)C[C-](C=O)Oc1ccccc1 | 352.1 |
| cyano | N#CCC(C=O)Oc1ccccc1 | N#CC[C-](C=O)Oc1ccccc1 | 343.1 |
| methyl | CCC(C=O)Oc1ccccc1 | CC[C-](C=O)Oc1ccccc1 | 356.5 |

### Proton affinity

| substituent | molecule | product | proton affinity (kcal/mol) |
| --- | --- | --- | --- |
| mercapto | CN(C)c1cccc(S(=O)(=O)NCS)c1 | CN(C)c1cccc(S(=O)(=[OH+])NCS)c1 | 201.6 |
| bromo | CN(C)c1cccc(S(=O)(=O)NCBr)c1 | CN(C)c1cccc(S(=O)(=[OH+])NCBr)c1 | 197.5 |
| acetoxy | CC(=O)OCNS(=O)(=O)c1cccc(N(C)C)c1 | CC(=O)OCNS(=O)(=[OH+])c1cccc(N(C)C)c1 | 202.5 |
| vinyl | C=CCNS(=O)(=O)c1cccc(N(C)C)c1 | C=CCNS(=O)(=[OH+])c1cccc(N(C)C)c1 | 204.9 |
| ethynyl | C#CCNS(=O)(=O)c1cccc(N(C)C)c1 | C#CCNS(=O)(=[OH+])c1cccc(N(C)C)c1 | 202.4 |
| cyclopropyl | CN(C)c1cccc(S(=O)(=O)NCC2CC2)c1 | CN(C)c1cccc(S(=O)(=[OH+])NCC2CC2)c1 | 206.4 |
| tert-butyl | CN(C)c1cccc(S(=O)(=O)NCC(C)(C)C)c1 | CN(C)c1cccc(S(=O)(=[OH+])NCC(C)(C)C)c1 | 206.7 |
| fluoro | CN(C)c1cccc(S(=O)(=O)NCF)c1 | CN(C)c1cccc(S(=O)(=[OH+])NCF)c1 | 199.4 |
| isopropyl | CC(C)CNS(=O)(=O)c1cccc(N(C)C)c1 | CC(C)CNS(=O)(=[OH+])c1cccc(N(C)C)c1 | 206.1 |
| hydroxymethyl | CN(C)c1cccc(S(=O)(=O)NCCO)c1 | CN(C)c1cccc(S(=O)(=[OH+])NCCO)c1 | 212.3 |
| ethyl | CCCNS(=O)(=O)c1cccc(N(C)C)c1 | CCCNS(=O)(=[OH+])c1cccc(N(C)C)c1 | 206.1 |
| cyano | CN(C)c1cccc(S(=O)(=O)NCC#N)c1 | CN(C)c1cccc(S(=O)(=[OH+])NCC#N)c1 | 197.7 |